## Computed conformers (gas phase, atoms numbered as in the SMILES, hydrogens last, machine-learned potential, ±0.004 eV)

### CS[C@H]1[C@@H](O[C@H]2C[C@@H](S)CN2)c2n[nH]nc2S[C@@]1(S)S(N)(=O)=O

conformer: shape | energy above the lowest (eV)
- 1: C1-S2-C3-C4 96°; C3-C4-O5-C6 -138°; C4-O5-C6-C7 166°; C7-C8-S9-H33 -175°; S17-C18-S19-H38 63°; hydrogen bond N11-H···N13 2.24 Å | 0.000
- 2: C1-S2-C3-C4 -42°; C3-C4-O5-C6 179°; C4-O5-C6-C7 152°; C7-C8-S9-H33 57°; S17-C18-S19-H38 168°; hydrogen bond N21-H···O5 2.14 Å; hydrogen bond N21-H···N11 2.13 Å | 0.116
- 3: C1-S2-C3-C4 100°; C3-C4-O5-C6 -143°; C4-O5-C6-C7 167°; C7-C8-S9-H33 61°; S17-C18-S19-H38 53°; hydrogen bond N11-H···N13 2.26 Å | 0.219
- 4: C1-S2-C3-C4 90°; C3-C4-O5-C6 -152°; C4-O5-C6-C7 78°; C7-C8-S9-H33 -76°; S17-C18-S19-H38 63° | 0.245

### C=CO[C@H](/C=C/C(F)(F)F)OC(F)(F)F

- 1: C1-C2-O3-C4 -179°; C2-O3-C4-C5 59°; O3-C4-C5-C6 -131°; C5-C6-C7-F8 -116°; O3-C4-O11-C12 -85° | 0.000
- 2: C1-C2-O3-C4 -170°; C2-O3-C4-C5 -168°; O3-C4-C5-C6 7°; C5-C6-C7-F8 -120°; O3-C4-O11-C12 -135° | 0.003
- 3: C1-C2-O3-C4 -166°; C2-O3-C4-C5 -166°; O3-C4-C5-C6 -128°; C5-C6-C7-F8 -1°; O3-C4-O11-C12 -129° | 0.012
- 4: C1-C2-O3-C4 -5°; C2-O3-C4-C5 -164°; O3-C4-C5-C6 125°; C5-C6-C7-F8 2°; O3-C4-O11-C12 -156° | 0.016
- 5: C1-C2-O3-C4 -177°; C2-O3-C4-C5 -169°; O3-C4-C5-C6 128°; C5-C6-C7-F8 -1°; O3-C4-O11-C12 -138° | 0.019

### O=S(=O)(Nc1c[nH]nn1)c1ccccc1

- 1: O1-S2-N4-C5 -50°; S2-N4-C5-C6 55°; O1-S2-C10-C11 -158° | 0.000
- 2: O1-S2-N4-C5 177°; S2-N4-C5-C6 57°; O1-S2-C10-C11 156° | 0.000
- 3: O1-S2-N4-C5 -44°; S2-N4-C5-C6 43°; O1-S2-C10-C11 -39° | 0.153

### C1C[C@]23CCNC[C@@H]2CC[C@H]3OCN1

- 1: C2 on C3 axial; C11 on C3 equatorial; C9 on C8 equatorial | 0.000
- 2: C2 on C3 axial; C11 on C3 equatorial; C9 on C8 equatorial | 0.008
- 3: differs in other angles | 0.033